Computed reaction enthalpies from bond strengths (gas phase, 298.15 K, bond dissociation enthalpies in kJ/mol, machine-learned potential, ±1.8 kJ/mol):

O=CCCCS + hydrogen, [H][H] -> methanethiol, CS + propanal, CCC=O
Broken: C-C in O=CCCCS 350.3, H-H in hydrogen, [H][H] 435.4
Formed: C-H in methanethiol, CS 396.7, C-H in propanal, CCC=O 425.4
ΔH = 785.7 - 822.1 = -36.4 kJ/mol